# Geometry (calculated, gas phase, Å, at the energy minimum)

## C=C[C@@H](COC)S/C=C\c1ccc([N+](=O)[O-])cc1, C13H15NO3S

33
C=C[C@@H](COC)S/C=C\c1ccc([N+](=O)[O-])cc1 C13H15NO3S
C 3.77 -2.67 0.07
C 1.58 -3.46 0.57
C -2.28 1.32 -0.36
O 5.53 -4.12 -0.28
H -2.83 0.55 -0.89
H -3.09 2.90 -1.56
C -4.10 1.07 1.32
H -4.56 0.27 0.74
C 2.90 -3.74 0.28
H -0.55 4.32 -2.36
H 1.69 -0.07 0.55
N 5.17 -2.95 -0.24
C -1.09 -0.87 0.71
C 2.01 -1.10 0.45
H -4.59 1.35 2.24
S -0.62 0.65 -0.00
H -2.55 2.47 1.49
H -1.60 2.18 -2.21
C -2.10 2.50 -1.29
C 1.10 -2.15 0.64
C -2.99 1.68 0.91
H 3.27 -4.75 0.21
H 0.89 -4.28 0.73
H 4.05 -0.56 0.01
H -2.13 -0.91 1.00
C -0.31 -1.95 0.94
O 5.91 -1.99 -0.44
H -0.52 5.31 -0.88
H -2.05 5.07 -1.76
C -1.11 4.60 -1.46
O -1.34 3.48 -0.63
C 3.34 -1.36 0.16
H -0.82 -2.80 1.37

Rotational constants (GHz): 0.790, 0.140, 0.122

## O=C(CN[C@@H]1O[C@@H]2CNCC[C@H]2S1)[C@H]1COCCSC1, C13H22N2O3S2

42
O=C(CN[C@@H]1O[C@@H]2CNCC[C@H]2S1)[C@H]1COCCSC1 C13H22N2O3S2
N -1.42 -2.74 -0.97
N 3.87 -0.01 -0.66
H -1.69 -0.68 -0.86
C -2.00 -0.17 1.82
C 1.85 -1.36 -0.90
C -1.06 2.80 1.66
H 4.50 -0.75 -0.95
O -0.52 1.72 2.39
C 3.47 0.78 -1.83
H 2.45 -2.16 -1.37
H 0.10 -0.18 2.22
C -2.06 -1.59 -0.38
H -1.49 -3.52 -0.33
H -3.14 -1.62 -0.58
H 0.86 0.42 -1.52
H -1.15 2.54 0.60
H -4.02 0.08 1.08
C 2.53 0.07 -2.81
O -1.67 -2.53 1.76
H -0.36 3.63 1.74
H 3.04 -0.78 -3.28
C 2.74 -0.59 0.06
C -3.12 0.69 1.22
H -2.27 3.64 3.22
H 2.17 0.21 0.53
C 1.35 -0.43 -2.00
H 2.98 1.68 -1.46
C -2.40 3.27 2.20
S 0.09 -1.44 -2.82
O 0.70 -1.92 -0.30
C -1.89 -1.52 1.13
H -2.75 4.10 1.58
H 3.12 -1.24 0.84
H 2.22 0.75 -3.60
H -0.32 0.58 0.68
H -2.23 -0.36 2.87
H 4.38 1.11 -2.34
H -2.86 1.08 0.24
C -0.06 -2.54 -1.33
S -3.70 2.01 2.30
C -0.62 0.47 1.73
H 0.38 -3.50 -1.58

Rotational constants (GHz): 0.418, 0.185, 0.153